## Conformers, calculated (gas phase, atoms numbered as in the SMILES, hydrogens last, from a machine-learned potential, ±0.4 kJ/mol)

### CS[C@H]1[C@H](NC(=O)[C@H](O)SC)[C@@H]1B(O)O

| conformer | shape | ΔE (kJ/mol) |
| --- | --- | --- |
| 1 | C1-S2-C3-C4 77°; C3-C4-N5-C6 97°; C4-N5-C6-O7 6°; N5-C6-C8-O9 -173°; C6-C8-O9-H23 -12°; hydrogen bond N5-H···O14 2.06 Å; hydrogen bond O9-H···O7 1.97 Å | 0.0 |
| 2 | C1-S2-C3-C4 78°; C3-C4-N5-C6 -125°; C4-N5-C6-O7 -4°; N5-C6-C8-O9 174°; C6-C8-O9-H23 5°; hydrogen bond O9-H···O7 1.93 Å | 3.0 |
| 3 | C1-S2-C3-C4 -141°; C3-C4-N5-C6 -148°; C4-N5-C6-O7 8°; N5-C6-C8-O9 175°; C6-C8-O9-H23 6°; hydrogen bond O9-H···O7 1.96 Å; hydrogen bond O15-H···O7 1.95 Å | 9.1 |
| 4 | C1-S2-C3-C4 78°; C3-C4-N5-C6 -146°; C4-N5-C6-O7 8°; N5-C6-C8-O9 5°; C6-C8-O9-H23 -96°; hydrogen bond O15-H···O7 1.90 Å | 13.1 |

### CS[C@H]1[C@H](NC(=O)[C@@H](O)SC)[C@H]1B(O)O

| conformer | shape | ΔE (kJ/mol) |
| --- | --- | --- |
| 1 | C1-S2-C3-C4 -144°; C3-C4-N5-C6 -139°; C4-N5-C6-O7 2°; N5-C6-C8-O9 -10°; C6-C8-O9-H23 163°; hydrogen bond O15-H···O7 1.98 Å | 0.0 |
| 2 | C1-S2-C3-C4 -144°; C3-C4-N5-C6 -138°; C4-N5-C6-O7 4°; N5-C6-C8-O9 -16°; C6-C8-O9-H23 168°; hydrogen bond O14-H···O7 1.97 Å | 3.0 |
| 3 | C1-S2-C3-C4 76°; C3-C4-N5-C6 -147°; C4-N5-C6-O7 -179°; N5-C6-C8-O9 158°; C6-C8-O9-H23 28°; hydrogen bond O9-H···O7 2.08 Å | 15.3 |
| 4 | C1-S2-C3-C4 -151°; C3-C4-N5-C6 -142°; C4-N5-C6-O7 -171°; N5-C6-C8-O9 165°; C6-C8-O9-H23 13°; hydrogen bond O9-H···O7 1.93 Å | 18.2 |
| 5 | C1-S2-C3-C4 -149°; C3-C4-N5-C6 -131°; C4-N5-C6-O7 -2°; N5-C6-C8-O9 178°; C6-C8-O9-H23 10°; hydrogen bond O9-H···O7 1.96 Å | 22.0 |

### CCOc1[nH]ccc1/C=N\[C@@H]1CC[C@@H](C(F)F)CC1

| conformer | shape | ΔE (kJ/mol) |
| --- | --- | --- |
| 1 | C1-C2-O3-C4 -179°; C2-O3-C4-N5 111°; C7-C8-C9-N10 -26°; C9-N10-C11-C12 -142°; C13-C14-C15-F16 -178°; N10 on C11 equatorial; C15 on C14 equatorial | 0.0 |
| 2 | C1-C2-O3-C4 67°; C2-O3-C4-N5 -124°; C7-C8-C9-N10 -140°; C9-N10-C11-C12 -140°; C13-C14-C15-F16 -60°; N10 on C11 equatorial; C15 on C14 equatorial | 3.0 |
| 3 | C1-C2-O3-C4 -71°; C2-O3-C4-N5 103°; C7-C8-C9-N10 4°; C9-N10-C11-C12 -85°; C13-C14-C15-F16 -59°; N10 on C11 equatorial; C15 on C14 equatorial | 3.1 |
| 4 | C1-C2-O3-C4 -73°; C2-O3-C4-N5 -76°; C7-C8-C9-N10 -11°; C9-N10-C11-C12 -150°; C13-C14-C15-F16 -60°; N10 on C11 equatorial; C15 on C14 equatorial | 3.7 |

### C#C[C@H]1C[C@H](C(C)(C)C)[C@H]1SC

| conformer | shape | ΔE (kJ/mol) |
| --- | --- | --- |
| 1 | C4-C5-C6-C7 -60°; C5-C10-S11-C12 170° | 0.0 |
| 2 | C4-C5-C6-C7 177°; C5-C10-S11-C12 35° | 1.2 |
| 3 | C4-C5-C6-C7 -51°; C5-C10-S11-C12 -179° | 1.7 |
| 4 | C4-C5-C6-C7 70°; C5-C10-S11-C12 48° | 5.6 |

### C#C[C@H]1C[C@@H](C(C)(C)C)[C@H]1SC

| conformer | shape | ΔE (kJ/mol) |
| --- | --- | --- |
| 1 | C4-C5-C6-C7 -73°; C5-C10-S11-C12 -178° | 0.0 |
| 2 | C4-C5-C6-C7 53°; C5-C10-S11-C12 179° | 6.8 |
| 3 | C4-C5-C6-C7 175°; C5-C10-S11-C12 -91° | 9.3 |

### C#C[C@H]1C[C@@H](C(C)(C)C)[C@@H]1SC

| conformer | shape | ΔE (kJ/mol) |
| --- | --- | --- |
| 1 | C4-C5-C6-C7 58°; C5-C10-S11-C12 -175° | 0.0 |
| 2 | C4-C5-C6-C7 -59°; C5-C10-S11-C12 -47° | 3.3 |
| 3 | C4-C5-C6-C7 174°; C5-C10-S11-C12 75° | 11.8 |